Calculated forces (±0.009 eV/Å), one bond to hydrogen stretched or pressed. Atoms in the order of the SMILES, hydrogens last

molecule	bond	relaxed length (Å)	length (Å)	force on H, away from its neighbour (eV/Å)	energy above the relaxed shape (eV)
C=C/C=C\OCC(=C)c1ccc(N)cc1	C8–H24	1.08	1.19	-2.78	0.16
C=C[C@@H](C=O)C[C@@H](C=C)C1CC1	C4–H17	1.11	1.33	-3.41	0.47
CP(C)/C=[O+]/[O-]	C1–H7	1.09	0.96	6.39	0.37
CP(C)/C=C\[C@@H]1C[C@@H]1c1cccs1	C3–H19	1.09	1.20	-2.63	0.16
CCO/C=C\CCl	C1–H10	1.08	1.41	-4.55	1.00
CN(C)C(=O)CC(F)F	C3–H15	1.09	1.31	-3.92	0.53
OC[C@@H](Cc1ccc(F)cc1)C1CCC1	C10–H24	1.08	1.19	-2.82	0.17